Computed positions (bohr), relaxed molecules. Atoms in no particular order

atom x y z
S1 -1.661 -3.874 -1.532
H2 3.127 -1.034 -1.416
C3 -1.646 -0.858 2.571
H4 -1.456 -2.718 -3.771
H5 3.518 3.443 -1.686
C6 1.583 0.097 -0.681
C7 1.844 2.594 -0.891
H8 -0.872 0.568 3.808
Br9 -0.576 5.010 0.074
H10 -3.265 -1.926 3.208
C11 -0.595 -1.298 0.319

Bonds of each atom but hydrogen, with their lengths:
S1: H4 2.528, C11 3.346
C3: H8 2.040, H10 2.041, C11 2.524
C6: H2 2.050, C7 2.519, C11 2.773
C7: H5 2.038, C6 2.519, Br9 3.553
Br9: C7 3.553
C11: S1 3.346, C3 2.524, C6 2.773

Double bonds: C3=C11, C6=C7

C6=C7 Z: C11 and Br9 on the same side

SMILES: C=C(S)/C=C\Br

Atoms in the order of the SMILES: C3, C11, S1, C6, C7, Br9

---

atom x y z
H1 -2.345 0.607 1.495
C2 -1.181 -0.024 -2.313
H3 4.702 4.336 0.208
C4 -2.928 -2.282 -2.726
H5 -3.191 -6.245 -1.851
H6 3.473 2.507 -2.285
H7 -2.261 5.152 0.902
H8 2.621 1.506 4.666
C9 1.052 2.720 1.043
C10 -1.812 -4.713 -1.670
H11 1.040 -1.956 3.505
H12 4.750 1.014 0.413
H13 0.060 -5.589 -4.724
H14 2.354 4.800 4.309
H15 -3.331 -2.519 -4.738
O16 0.453 -5.399 -2.966
H17 0.560 -0.330 -3.375
C18 -0.353 5.074 0.117
H19 -4.741 -1.943 -1.793
H20 -0.498 5.131 -1.933
C21 -0.548 0.329 0.491
H22 0.649 6.774 0.717
H23 -2.855 -4.124 2.168
C24 1.435 3.001 3.894
H25 -0.372 2.968 4.890
C26 3.641 2.623 -0.236
H27 2.412 -2.476 0.527
C28 -1.114 -4.382 1.088
H29 -0.216 -6.109 1.766
C30 0.626 -2.118 1.493
H31 -2.081 1.663 -3.079

Bonds of each atom but hydrogen, with their lengths:
C2: C4 2.885, H17 2.062, C21 2.896, H31 2.060
C4: C2 2.885, C10 2.876, H15 2.066, H19 2.067
C9: C18 2.894, C21 2.929, C24 2.890, C26 2.889
C10: C4 2.876, H5 2.069, O16 2.698, C28 2.864
O16: C10 2.698, H13 1.811
C18: H7 2.065, C9 2.894, H20 2.056, H22 2.063
C21: H1 2.077, C2 2.896, C9 2.929, C30 2.893
C24: H8 2.059, C9 2.890, H14 2.062, H25 2.064
C26: H3 2.063, H6 2.059, C9 2.889, H12 2.059
C28: C10 2.864, H23 2.065, H29 2.061, C30 2.884
C30: H11 2.061, C21 2.893, H27 2.062, C28 2.884

C10 [C@H]: H5, O16, C4 anticlockwise seen from C28

SMILES: CC(C)(C)[C@@H]1CC[C@H](O)CC1

Atoms in the order of the SMILES: C26, C9, C18, C24, C21, C30, C28, C10, O16, C4, C2